## Bonds broken and formed (computed, gas phase, 298.15 K, bond dissociation enthalpies in kcal/mol, ±0.6 kcal/mol)

COC(=O)c1csc(C(C)(C)C)n1 + ammonia, N -> COC(=O)c1csc(N)n1 + isobutane, CC(C)C: ΔH 6.2 kcal/mol
  broken: C-C in COC(=O)c1csc(C(C)(C)C)n1 102.0, N-H in ammonia, N 107.2
  formed: C-N in COC(=O)c1csc(N)n1 106.2, C-H in isobutane, CC(C)C 96.8

COC(=O)c1csc(C(C)=O)n1 + hydrogen bromide, Br -> CC(=O)Br + COC(=O)c1cscn1: ΔH 4.7 kcal/mol
  broken: C-C in COC(=O)c1csc(C(C)=O)n1 98.6, Br-H in hydrogen bromide, Br 87.2
  formed: C-Br in CC(=O)Br 69.3, C-H in COC(=O)c1cscn1 111.8